Geometry and vibrations (computed, gas phase, Å, at the energy minimum)

C=NCS(C)(=O)=O, C3H7NO2S:

14
C3H7NO2S
O -0.5795 -1.7841 0.3155
H -2.6721 -0.4016 -0.9547
H 2.6461 -0.8083 0.4626
H -2.0758 1.2477 -0.6126
O -1.7393 -0.1362 1.7723
C 0.5288 0.5448 0.7115
H 2.9123 -0.4449 -1.3486
H 0.2215 1.5748 0.8807
H 1.0249 0.1500 1.6054
S -0.9677 -0.4348 0.6020
N 1.2906 0.4314 -0.5063
C 2.3229 -0.3050 -0.4504
C -1.7907 0.2189 -0.8123
H -1.1220 0.1472 -1.6649

Frequencies (harmonic, cm-1): 63, 87, 183, 214, 269, 322, 384, 444, 490, 509, 646, 737, 838, 946, 974, 1002, 1021, 1066, 1168, 1195, 1258, 1303, 1353, 1382, 1456, 1465, 1468, 1499, 1702, 3014, 3048, 3064, 3125, 3172, 3182, 3187
Zero-point energy: 2.928 eV
Entropy at 298.15 K (vibrations below 60 cm^-1 counted as 60): 368.7 J/(mol K)
Rotational constants (GHz): 4.084, 1.630, 1.591

Cc1ccc([C@H](O)[C@H](O)C[C@H]2CO2)cc1, C12H16O3:

31
C12H16O3
C 1.5432 0.4571 2.3484
C 1.9225 2.1216 0.6751
H 1.8940 -0.1293 3.1882
C -1.5831 0.0792 -1.0875
H -1.6482 -3.8972 -1.7692
C 3.7947 1.5911 2.2773
C 2.4031 1.3771 1.7525
O -2.0925 -2.2273 -3.0096
O -2.4009 0.1016 1.1766
C 0.6238 1.9511 0.2131
C 0.2426 0.2784 1.8864
C -0.2286 1.0235 0.8103
H -1.0232 0.6921 -1.8045
H -2.0624 1.7978 0.0571
H 0.2684 2.5511 -0.6158
H 2.5693 2.8464 0.1975
C -1.2586 -3.3170 -2.5956
H 4.4817 1.8536 1.4744
H -1.5495 -1.9240 -0.3338
C -1.6090 0.8191 0.2521
H -0.4156 -0.4340 2.3615
H -0.1064 -1.5103 -3.0257
H 0.0507 -1.2167 -0.5668
H 3.8136 2.4026 3.0060
H -3.2133 -0.1067 0.7033
O -2.9462 -0.0100 -1.4831
H -0.8217 -3.8767 -3.4113
H -3.0308 -0.7479 -2.0977
C -0.8393 -1.9402 -2.3512
C -0.9484 -1.3020 -0.9979
H 4.1700 0.6960 2.7699

Frequencies (harmonic, cm-1): 26, 41, 44, 54, 98, 111, 144, 179, 214, 265, 304, 323, 341, 382, 404, 413, 428, 482, 496, 523, 543, 582, 648, 695, 730, 780, 790, 825, 856, 865, 873, 892, 929, 963, 970, 992, 1008, 1032, 1041, 1065, 1093, 1116, 1122, 1137, 1147, 1163, 1183, 1199, 1227, 1236, 1246, 1257, 1287, 1292, 1314, 1329, 1339, 1358, 1386, 1417, 1437, 1445, 1448, 1463, 1476, 1497, 1502, 1533, 1558, 1624, 1668, 2994, 3005, 3038, 3053, 3105, 3106, 3119, 3126, 3138, 3161, 3171, 3180, 3213, 3217, 3759, 3790
Zero-point energy: 7.131 eV
Entropy at 298.15 K (vibrations below 60 cm^-1 counted as 60): 511.6 J/(mol K)
Rotational constants (GHz): 1.120, 0.303, 0.274

Cc1ccc([C@H](O)[C@H](O)C[C@@H]2CO2)cc1, C12H16O3:

31
C12H16O3
C -4.2665 1.6762 -0.4548
C -2.4986 0.2614 -1.5612
H 3.5983 1.4455 2.6663
H -2.9573 0.4804 -2.5171
C 1.6742 -0.9552 -0.8755
C 3.5335 1.1377 1.6316
H 1.4632 -0.8149 -1.9393
H -0.8598 -0.5674 1.8243
O 2.8054 -1.8113 -0.7711
C -1.3120 -0.3257 0.8737
H -5.1696 1.0658 -0.4982
O 3.6117 -0.2802 1.4353
H -4.2572 2.3130 -1.3382
H 1.0738 1.0509 -0.3941
H -0.9912 -0.9888 -2.4254
H 3.4224 -1.4141 -0.1451
H 2.7646 0.8719 -0.8599
C -0.7737 -0.8633 -0.2909
H -4.3387 2.3127 0.4251
C -1.3849 -0.5660 -1.5091
H 4.1000 1.7258 0.9205
C -2.4311 0.5008 0.8158
C 0.4733 -1.7023 -0.2740
H -2.8379 0.9098 1.7319
H 1.6119 -2.5510 1.0042
C -3.0399 0.8102 -0.3978
C 2.3625 0.3976 1.1685
O 0.7565 -2.1112 1.0490
C 1.9575 0.4213 -0.2781
H 0.3163 -2.5848 -0.9050
H 1.5934 0.1552 1.8886

Frequencies (harmonic, cm-1): 34, 39, 51, 56, 83, 140, 165, 201, 215, 271, 289, 320, 338, 381, 400, 410, 414, 441, 512, 528, 565, 583, 649, 720, 752, 784, 797, 805, 843, 857, 864, 892, 924, 952, 969, 990, 1008, 1032, 1040, 1065, 1069, 1103, 1126, 1140, 1158, 1160, 1178, 1199, 1221, 1230, 1245, 1265, 1285, 1294, 1327, 1344, 1364, 1369, 1370, 1418, 1435, 1444, 1450, 1458, 1479, 1497, 1502, 1532, 1558, 1623, 1667, 2998, 3032, 3037, 3046, 3096, 3104, 3117, 3126, 3161, 3171, 3180, 3183, 3209, 3215, 3746, 3793
Zero-point energy: 7.136 eV
Entropy at 298.15 K (vibrations below 60 cm^-1 counted as 60): 508.7 J/(mol K)
Rotational constants (GHz): 1.187, 0.332, 0.303